# Conformers, calculated (isolated molecules, atoms numbered as in the SMILES, hydrogens last, machine-learned potential, ±0.4 kJ/mol)

## FCO/C=C\c1ccc(F)cc1

| conformer | shape | ΔE (kJ/mol) |
| --- | --- | --- |
| 1 | F1-C2-O3-C4 74°; C2-O3-C4-C5 -176°; C4-C5-C6-C7 3° | 0.0 |
| 2 | F1-C2-O3-C4 -76°; C2-O3-C4-C5 -5°; C4-C5-C6-C7 -99° | 22.3 |

## COCC(=O)/C=C(/O)S

| conformer | shape | ΔE (kJ/mol) |
| --- | --- | --- |
| 1 | C1-O2-C3-C4 76°; O2-C3-C4-O5 -161°; C3-C4-C6-C7 179°; C6-C7-O8-H16 179°; C6-C7-S9-H17 -1° | 0.0 |
| 2 | C1-O2-C3-C4 -179°; O2-C3-C4-O5 -180°; C3-C4-C6-C7 180°; C6-C7-O8-H16 179°; C6-C7-S9-H17 0° | 0.2 |
| 3 | C1-O2-C3-C4 179°; O2-C3-C4-O5 179°; C3-C4-C6-C7 -180°; C6-C7-O8-H16 1°; C6-C7-S9-H17 0° | 0.3 |
| 4 | C1-O2-C3-C4 76°; O2-C3-C4-O5 -158°; C3-C4-C6-C7 179°; C6-C7-O8-H16 1°; C6-C7-S9-H17 -1° | 1.0 |
| 5 | C1-O2-C3-C4 76°; O2-C3-C4-O5 -3°; C3-C4-C6-C7 -180°; C6-C7-O8-H16 -179°; C6-C7-S9-H17 1° | 5.4 |